## Isomers of C16H27N3O5, calculated (isolated molecules, 298.15 K, machine-learned potential, ±0.3 kcal/mol)

isomer                                                                     relative enthalpy (kcal/mol)
C[C@@H]([C@@H]1CO[C@@H]2NCO[C@@H]12)[C@@]1(C(N)=O)CCC[C@@]2(O)CNC[C@H]2O1  0.0
C[C@@H]([C@H]1CO[C@@H]2NCO[C@@H]12)[C@@]1(C(N)=O)CCC[C@]2(O)CNC[C@H]2O1    2.5
C[C@@H]([C@@H]1CO[C@H]2NCO[C@H]12)[C@]1(C(N)=O)CCC[C@]2(O)CNC[C@@H]2O1     4.1
C[C@@H]([C@H]1CO[C@@H]2NCO[C@@H]12)[C@@]1(C(N)=O)CCC[C@@]2(O)CNC[C@H]2O1   2.4